## Geometry, computed (isolated molecules, Å, at the energy minimum)

### ON(CN[C@H]1C[C@H]2CCS[C@@H]2C1)c1ccns1, C11H17N3OS2

Rotational constants (GHz): 0.761, 0.199, 0.181

34
ON(CN[C@H]1C[C@H]2CCS[C@@H]2C1)c1ccns1
H 4.964 0.790 -1.659
H -1.155 -1.707 2.949
H 3.473 1.081 0.203
H 3.733 1.286 -2.826
H -1.090 -0.606 -0.638
N -0.326 -1.606 1.075
H 2.902 2.368 -0.866
H 1.057 0.447 1.151
N -4.014 1.750 -0.695
O -3.089 -2.038 1.140
H 2.529 -1.223 0.025
C 0.774 -1.623 -1.124
H -1.953 1.942 1.930
C 0.618 0.504 0.152
N -2.601 -0.850 1.755
C -3.227 2.361 0.166
H 1.276 0.765 -1.870
C -2.950 0.249 0.977
C 1.720 0.523 -0.897
C -0.136 -0.823 -0.148
C 3.905 0.740 -1.900
H 0.781 -2.685 -0.883
H -0.670 -2.527 0.836
C 2.117 -0.939 -0.947
H -3.775 -2.334 1.746
H 0.430 -1.504 -2.152
H -0.804 -0.066 2.389
S 3.429 -1.022 -2.186
C 3.019 1.289 -0.768
H -3.109 3.433 0.082
H -0.039 1.371 0.110
S -4.020 0.133 -0.360
C -1.172 -1.045 2.086
C -2.596 1.566 1.151

### ON(CN[C@H]1C[C@@H]2CCS[C@H]2C1)c1ccns1, C11H17N3OS2

Rotational constants (GHz): 1.297, 0.134, 0.125

34
ON(CN[C@H]1C[C@@H]2CCS[C@H]2C1)c1ccns1
H 0.163 1.736 -1.029
N 1.151 2.389 0.659
C -0.879 -0.789 -0.317
H 1.903 2.003 -1.264
H -1.752 -0.598 0.310
H 2.465 2.100 1.996
H 0.016 -2.409 -1.382
H 1.377 -1.846 1.928
C -0.530 4.101 -0.018
S 0.032 -4.568 0.435
N 0.403 6.159 0.566
C -1.914 -3.195 -0.928
C -0.755 -2.275 -0.614
H -2.706 -3.055 -0.190
C -0.621 5.511 0.047
C -1.327 -4.614 -0.816
C 1.149 1.593 -0.589
H -0.907 -2.635 1.484
H 2.340 0.071 -0.042
H -0.958 -0.173 -1.212
C 0.431 -0.482 0.467
H -1.302 3.449 -0.392
H 1.820 -2.142 0.237
C -0.173 -2.792 0.688
H -0.895 -4.931 -1.763
O 2.509 2.453 1.103
N 1.398 0.202 -0.388
H -1.474 6.083 -0.291
H 0.197 0.125 1.348
H -2.070 -5.346 -0.510
C 1.004 -1.858 0.905
H -2.340 -3.038 -1.919
S 1.567 5.072 0.993
C 0.677 3.694 0.498